# Conformers (computed, isolated molecules, atoms numbered as in the SMILES, hydrogens last, ±0.4 kJ/mol)

## O=C(N[C@H]1C[C@H]2CCCC[C@H]21)[C@H]1CCC[C@@H]2N[C@H]2C1

conformer: shape | energy above the lowest (kJ/mol)
1: O1-C2-N3-C4 -6°; C2-N3-C4-C5 -170°; O1-C2-C12-C13 -61° | 0.00
2: O1-C2-N3-C4 0°; C2-N3-C4-C5 151°; O1-C2-C12-C13 -75° | 0.88
3: O1-C2-N3-C4 0°; C2-N3-C4-C5 148°; O1-C2-C12-C13 -71° | 4.01
4: O1-C2-N3-C4 -6°; C2-N3-C4-C5 -177°; O1-C2-C12-C13 95° | 6.79

## O=C(NC1C[C@H]2CCCC[C@@H]2C1)[C@@H]1OCN[C@@H]2SCC[C@H]12

1: O1-C2-N3-C4 0°; C2-N3-C4-C5 57°; O1-C2-C13-O14 -179°; C5 on C6 equatorial; C12 on C11 equatorial; C2 on C13 equatorial; S18 on C17 equatorial; C20 on C21 axial | 0.00
2: O1-C2-N3-C4 3°; C2-N3-C4-C5 -140°; O1-C2-C13-O14 179°; C5 on C6 equatorial; C12 on C11 equatorial; C2 on C13 equatorial; S18 on C17 equatorial; C20 on C21 axial | 1.48
3: O1-C2-N3-C4 -2°; C2-N3-C4-C5 161°; O1-C2-C13-O14 179°; C5 on C6 equatorial; C12 on C11 equatorial; C2 on C13 equatorial; S18 on C17 equatorial; C20 on C21 axial | 12.15
4: O1-C2-N3-C4 0°; C2-N3-C4-C5 71°; O1-C2-C13-O14 -177°; C5 on C6 equatorial; C12 on C11 equatorial; C2 on C13 equatorial; S18 on C17 equatorial; C20 on C21 axial | 14.98
5: O1-C2-N3-C4 -3°; C2-N3-C4-C5 -75°; O1-C2-C13-O14 44°; C5 on C6 equatorial; C12 on C11 equatorial; C2 on C13 equatorial; S18 on C17 equatorial; C20 on C21 axial | 26.11